Bond dissociation enthalpies of CN(C)COC(=O)c1cccc(N(C)C)c1, calculated (gas phase, 298.15 K, ±0.03 eV)

bond: radicals formed, bond dissociation enthalpy (eV)
C-N: [CH3] (methyl radical) + C[N]COC(=O)c1cccc(N(C)C)c1, 3.552
C-N: C[N]C + [CH2]OC(=O)c1cccc(N(C)C)c1, 3.620
C-O: [CH2]N(C)C + CN(C)c1cccc(C([O])=O)c1, 3.691
C-O: CN(C)C[O] + CN(C)c1cccc([C]=O)c1, 4.341
C-C: CN(C)CO[C]=O + CN(C)c1c[c]ccc1, 4.595
C-N: CN(C)COC(=O)c1c[c]ccc1 + C[N]C, 4.124
C-N: C[N]c1cccc(C(=O)OCN(C)C)c1 + [CH3] (methyl radical), 3.072
C-H: [CH2]N(C)COC(=O)c1cccc(N(C)C)c1 + [H] (hydrogen atom), 4.080
C-H: CN(C)[CH]OC(=O)c1cccc(N(C)C)c1 + [H] (hydrogen atom), 4.160
C-H: CN(C)COC(=O)c1[c]ccc(N(C)C)c1 + [H] (hydrogen atom), 4.974
C-H: CN(C)COC(=O)c1c[c]cc(N(C)C)c1 + [H] (hydrogen atom), 4.873
C-H: CN(C)COC(=O)c1cc[c]c(N(C)C)c1 + [H] (hydrogen atom), 4.826
C-H: [CH2]N(C)c1cccc(C(=O)OCN(C)C)c1 + [H] (hydrogen atom), 3.922
C-H: CN(C)COC(=O)c1[c]c(N(C)C)ccc1 + [H] (hydrogen atom), 4.881